Proton affinities of CC(=O)C(Cl)CO (calculated, gas phase, 298.15 K, machine-learned potential, ±1.8 kJ/mol)

ion formed: atom, proton affinity (kJ/mol)
CC(=[OH+])C(Cl)CO: O, 829